Computed geometry and vibrations (gas phase, Å, at the energy minimum)

CCS[C@]1(COC(F)(F)F)C[C@@H](C=O)C[C@H](C(F)F)[C@H]1OCF, C13H18F6O3S

41
CCS[C@]1(COC(F)(F)F)C[C@@H](C=O)C[C@H](C(F)F)[C@H]1OCF
C 1.918 -1.956 3.061
C 1.282 -1.786 1.690
S 0.394 -0.205 1.698
C -0.463 -0.136 0.078
C -1.806 -0.852 0.179
O -1.538 -2.231 0.490
C -2.623 -3.005 0.607
F -3.449 -2.592 1.571
F -2.222 -4.232 0.899
F -3.342 -3.058 -0.520
C 0.366 -0.707 -1.071
C 1.634 0.107 -1.325
C 2.435 -0.564 -2.411
O 2.769 -0.035 -3.442
C 1.286 1.545 -1.673
C 0.460 2.214 -0.575
C 1.330 2.699 0.568
F 2.125 3.703 0.103
F 0.550 3.239 1.544
C -0.746 1.362 -0.156
O -1.697 1.437 -1.233
C -2.684 2.371 -1.033
F -3.580 1.921 -0.080
H 2.489 -2.883 3.089
H 1.158 -1.997 3.839
H 2.595 -1.133 3.287
H 2.049 -1.773 0.915
H 0.582 -2.589 1.482
H -2.336 -0.801 -0.769
H -2.413 -0.411 0.968
H 0.597 -1.755 -0.879
H -0.257 -0.677 -1.971
H 2.252 0.065 -0.419
H 2.703 -1.619 -2.209
H 0.710 1.544 -2.599
H 2.186 2.125 -1.868
H 0.034 3.138 -0.978
H 1.968 1.949 1.026
H -1.202 1.773 0.748
H -2.290 3.320 -0.664
H -3.222 2.486 -1.969

Harmonic vibrations (cm^-1): 14, 35, 39, 44, 47, 63, 68, 71, 83, 102, 110, 127, 136, 144, 164, 193, 203, 207, 226, 244, 264, 285, 286, 304, 316, 353, 404, 431, 440, 449, 478, 498, 519, 546, 586, 595, 620, 626, 666, 702, 704, 714, 774, 802, 847, 867, 880, 906, 930, 960, 984, 1003, 1006, 1026, 1046, 1049, 1053, 1078, 1084, 1100, 1115, 1123, 1144, 1153, 1176, 1184, 1194, 1200, 1203, 1238, 1270, 1272, 1275, 1284, 1296, 1300, 1308, 1310, 1320, 1327, 1354, 1372, 1382, 1394, 1408, 1418, 1420, 1431, 1437, 1445, 1449, 1486, 1498, 1502, 1507, 1511, 1515, 1536, 1781, 2906, 3005, 3032, 3042, 3046, 3048, 3058, 3062, 3070, 3075, 3097, 3118, 3120, 3130, 3144, 3146, 3148, 3152
Zero-point energy: 8.582 eV
Entropy at 298.15 K (vibrations below 60 cm^-1 counted as 60): 694.6 J/(mol K)
Rotational constants (GHz): 0.280, 0.164, 0.148

CCS[C@]12CCCO[C@H]1CC[C@H](NCc1cccc3sccc13)N2, C19H26N2OS2

50
CCS[C@]12CCCO[C@H]1CC[C@H](NCc1cccc3sccc13)N2
C 4.684 -0.965 0.387
C 3.317 -0.335 0.172
S 2.689 0.260 1.761
C 0.923 0.532 1.379
C 0.741 1.519 0.227
C 1.239 2.907 0.608
C 0.586 3.358 1.902
O 0.789 2.424 2.952
C 0.314 1.116 2.674
C -1.212 1.051 2.662
C -1.696 -0.363 2.374
C -1.114 -0.832 1.051
N -1.489 -2.211 0.804
C -1.228 -2.678 -0.560
C -1.826 -1.813 -1.647
C -3.202 -1.755 -1.812
C -3.800 -0.924 -2.768
C -3.028 -0.125 -3.592
C -1.642 -0.179 -3.443
S -0.471 0.712 -4.356
C 0.825 -0.018 -3.478
C 0.406 -0.893 -2.531
C -1.026 -1.010 -2.484
N 0.347 -0.774 1.040
H 4.615 -1.820 1.057
H 5.096 -1.303 -0.563
H 5.381 -0.249 0.822
H 3.389 0.499 -0.526
H 2.607 -1.060 -0.221
H -0.322 1.574 -0.025
H 1.240 1.138 -0.662
H 1.003 3.622 -0.182
H 2.321 2.891 0.740
H 1.022 4.288 2.261
H -0.484 3.530 1.743
H 0.671 0.509 3.512
H -1.569 1.404 3.630
H -1.616 1.727 1.906
H -2.788 -0.392 2.341
H -1.369 -1.052 3.158
H -1.473 -0.164 0.256
H -2.473 -2.317 1.013
H -0.151 -2.751 -0.688
H -1.634 -3.687 -0.635
H -3.834 -2.373 -1.184
H -4.876 -0.911 -2.867
H -3.484 0.518 -4.332
H 1.842 0.251 -3.715
H 1.078 -1.421 -1.874
H 0.680 -1.458 1.714

Harmonic vibrations (cm^-1): 4, 30, 38, 45, 51, 79, 91, 129, 139, 145, 178, 198, 214, 220, 236, 256, 262, 284, 293, 320, 356, 374, 386, 389, 409, 421, 450, 461, 490, 493, 510, 520, 525, 555, 564, 581, 650, 668, 688, 697, 706, 715, 767, 779, 798, 806, 812, 818, 827, 867, 873, 881, 897, 904, 908, 918, 923, 952, 972, 979, 984, 1002, 1009, 1047, 1049, 1053, 1064, 1078, 1086, 1108, 1113, 1135, 1141, 1152, 1168, 1175, 1178, 1190, 1201, 1204, 1230, 1239, 1248, 1262, 1264, 1274, 1294, 1297, 1315, 1340, 1344, 1348, 1353, 1365, 1368, 1374, 1387, 1394, 1397, 1407, 1415, 1416, 1447, 1465, 1480, 1484, 1487, 1490, 1494, 1497, 1501, 1506, 1510, 1511, 1518, 1538, 1615, 1633, 2971, 2999, 3021, 3033, 3038, 3041, 3045, 3048, 3050, 3065, 3071, 3096, 3099, 3104, 3107, 3110, 3119, 3127, 3129, 3159, 3189, 3204, 3229, 3246, 3473, 3525
Zero-point energy: 11.620 eV
Entropy at 298.15 K (vibrations below 60 cm^-1 counted as 60): 645.3 J/(mol K)
Rotational constants (GHz): 0.293, 0.155, 0.138

CCS[C@]12CCCO[C@H]1CC[C@@H](NCc1cccc3sccc13)N2, C19H26N2OS2

50
CCS[C@]12CCCO[C@H]1CC[C@@H](NCc1cccc3sccc13)N2
C -2.203 2.902 0.783
C -1.557 2.661 -0.572
S 0.231 2.978 -0.604
C 0.911 1.281 -0.501
C 0.443 0.556 0.758
C 0.995 1.207 2.019
C 2.503 1.336 1.920
O 2.890 2.042 0.748
C 2.443 1.455 -0.462
C 3.152 0.138 -0.760
C 2.723 -0.383 -2.124
C 1.212 -0.586 -2.180
N 0.851 -1.780 -1.426
C -0.508 -2.267 -1.681
C -1.524 -1.797 -0.675
C -2.583 -0.990 -1.046
C -3.529 -0.537 -0.112
C -3.429 -0.885 1.221
C -2.369 -1.710 1.604
S -2.019 -2.269 3.205
C -0.624 -3.119 2.646
C -0.420 -2.993 1.311
C -1.420 -2.180 0.677
N 0.457 0.575 -1.715
H -1.804 2.229 1.539
H -3.281 2.738 0.721
H -2.031 3.925 1.117
H -1.710 1.639 -0.918
H -1.987 3.327 -1.319
H 0.782 -0.479 0.692
H -0.646 0.515 0.768
H 0.737 0.603 2.892
H 0.564 2.199 2.153
H 2.971 0.345 1.939
H 2.909 1.914 2.747
H 2.724 2.175 -1.237
H 4.227 0.319 -0.732
H 2.921 -0.606 0.002
H 2.995 0.342 -2.895
H 3.240 -1.315 -2.367
H 0.909 -0.700 -3.232
H 1.509 -2.507 -1.673
H -0.848 -1.980 -2.684
H -0.475 -3.359 -1.654
H -2.667 -0.679 -2.080
H -4.338 0.102 -0.440
H -4.147 -0.529 1.947
H -0.024 -3.671 3.351
H 0.415 -3.439 0.793
H 0.429 1.255 -2.466

Harmonic vibrations (cm^-1): 17, 36, 57, 66, 71, 87, 117, 142, 152, 181, 195, 201, 208, 209, 230, 247, 281, 288, 318, 329, 356, 366, 388, 407, 419, 430, 451, 465, 472, 490, 514, 519, 544, 569, 583, 603, 623, 671, 683, 691, 696, 708, 751, 762, 771, 796, 807, 813, 832, 860, 878, 882, 891, 899, 905, 913, 934, 949, 974, 978, 991, 994, 1014, 1023, 1031, 1052, 1067, 1080, 1082, 1090, 1103, 1110, 1134, 1145, 1162, 1174, 1184, 1188, 1202, 1220, 1229, 1239, 1256, 1265, 1274, 1281, 1303, 1305, 1313, 1342, 1352, 1352, 1363, 1367, 1371, 1383, 1386, 1389, 1398, 1413, 1415, 1419, 1453, 1472, 1478, 1481, 1485, 1489, 1491, 1492, 1497, 1503, 1513, 1515, 1521, 1534, 1617, 1636, 2941, 2987, 3000, 3025, 3029, 3034, 3040, 3054, 3058, 3058, 3061, 3068, 3092, 3104, 3104, 3106, 3111, 3112, 3133, 3173, 3187, 3201, 3223, 3247, 3518, 3535
Zero-point energy: 11.625 eV
Entropy at 298.15 K (vibrations below 60 cm^-1 counted as 60): 633.9 J/(mol K)
Rotational constants (GHz): 0.297, 0.182, 0.169

CCS[C@H]1[C@H]2CCC[C@H]2N[C@H]1OC(F)(F)F, C10H16F3NOS

32
CCS[C@H]1[C@H]2CCC[C@H]2N[C@H]1OC(F)(F)F
C -2.024 1.679 -3.554
C -1.480 1.728 -2.136
S -1.396 0.046 -1.476
C -0.904 0.418 0.212
C -0.928 -0.808 1.137
C -0.466 -2.147 0.539
C 0.267 -2.818 1.699
C 1.079 -1.665 2.289
C 0.112 -0.468 2.242
N 0.674 0.822 1.823
C 0.492 0.999 0.434
O 1.445 0.225 -0.387
C 2.495 0.910 -0.822
F 3.164 1.527 0.172
F 2.164 1.877 -1.694
F 3.334 0.086 -1.426
H -1.389 1.063 -4.191
H -3.029 1.261 -3.569
H -2.061 2.681 -3.979
H -0.481 2.166 -2.128
H -2.128 2.324 -1.493
H -1.596 1.165 0.603
H -1.923 -0.925 1.564
H -1.298 -2.732 0.152
H 0.233 -1.973 -0.280
H 0.886 -3.657 1.387
H -0.451 -3.187 2.435
H 1.936 -1.460 1.645
H 1.448 -1.862 3.295
H -0.370 -0.337 3.211
H 1.604 1.022 2.157
H 0.593 2.041 0.137

Harmonic vibrations (cm^-1): 28, 41, 56, 68, 72, 94, 107, 164, 183, 200, 239, 242, 279, 340, 386, 411, 425, 461, 486, 539, 573, 582, 623, 667, 673, 713, 737, 745, 791, 797, 851, 872, 902, 916, 932, 937, 963, 1001, 1006, 1024, 1042, 1052, 1074, 1081, 1097, 1126, 1159, 1180, 1191, 1202, 1229, 1246, 1257, 1274, 1280, 1292, 1308, 1315, 1322, 1332, 1339, 1350, 1368, 1374, 1393, 1416, 1419, 1461, 1494, 1494, 1499, 1502, 1511, 1516, 3037, 3041, 3045, 3054, 3056, 3059, 3064, 3084, 3093, 3104, 3110, 3115, 3121, 3124, 3130, 3586
Zero-point energy: 7.138 eV
Entropy at 298.15 K (vibrations below 60 cm^-1 counted as 60): 534.3 J/(mol K)
Rotational constants (GHz): 0.521, 0.447, 0.294

CCS[C@H]1C[C@H]2CC[C@@H](/C=N/c3cccc(C)c3)C[C@H](O)[C@@H]2C1, C20H29NOS

52
CCS[C@H]1C[C@H]2CC[C@@H](/C=N/c3cccc(C)c3)C[C@H](O)[C@@H]2C1
C 0.191 3.301 -6.207
C 1.484 3.739 -5.541
S 2.550 2.377 -5.013
C 1.522 1.621 -3.737
C 2.252 0.455 -3.076
C 1.429 0.217 -1.812
C 2.122 -0.672 -0.788
C 1.213 -1.279 0.295
C -0.111 -0.547 0.566
C -0.807 -1.293 1.668
N -1.291 -0.736 2.703
C -1.868 -1.565 3.690
C -3.120 -1.220 4.198
C -3.707 -2.017 5.170
C -3.040 -3.136 5.664
C -1.774 -3.471 5.190
C -1.020 -4.640 5.759
C -1.200 -2.679 4.196
C 0.019 0.946 0.856
C -0.017 1.825 -0.392
O -1.187 1.563 -1.169
C 1.182 1.650 -1.305
C 1.141 2.544 -2.566
H -0.375 4.171 -6.542
H -0.439 2.742 -5.518
H 0.398 2.668 -7.068
H 2.099 4.312 -6.234
H 1.284 4.379 -4.680
H 0.616 1.233 -4.205
H 2.319 -0.423 -3.718
H 3.268 0.758 -2.803
H 0.473 -0.223 -2.114
H 2.912 -0.080 -0.318
H 2.629 -1.490 -1.305
H 0.963 -2.306 0.016
H 1.770 -1.346 1.233
H -0.744 -0.664 -0.320
H -0.876 -2.379 1.531
H -3.620 -0.342 3.815
H -4.686 -1.765 5.551
H -3.501 -3.744 6.431
H -0.347 -4.315 6.553
H -0.418 -5.130 4.996
H -1.702 -5.376 6.183
H -0.209 -2.913 3.825
H 0.937 1.148 1.415
H -0.802 1.241 1.511
H -0.034 2.872 -0.067
H -1.953 1.724 -0.612
H 2.058 1.929 -0.711
H 0.154 2.979 -2.711
H 1.863 3.357 -2.482

Harmonic vibrations (cm^-1): 14, 18, 20, 38, 39, 50, 57, 86, 94, 102, 123, 136, 184, 187, 202, 214, 242, 246, 271, 287, 291, 315, 318, 343, 369, 377, 395, 417, 451, 466, 479, 502, 522, 530, 579, 593, 623, 669, 689, 706, 720, 749, 768, 779, 795, 805, 821, 873, 879, 886, 911, 921, 945, 950, 960, 967, 988, 990, 995, 1007, 1016, 1026, 1029, 1050, 1060, 1063, 1073, 1077, 1084, 1095, 1108, 1114, 1131, 1142, 1161, 1176, 1180, 1185, 1196, 1210, 1237, 1264, 1272, 1279, 1282, 1285, 1290, 1297, 1308, 1309, 1318, 1324, 1330, 1339, 1340, 1344, 1357, 1373, 1379, 1396, 1402, 1412, 1413, 1416, 1424, 1447, 1456, 1474, 1490, 1491, 1492, 1497, 1500, 1502, 1504, 1509, 1511, 1525, 1637, 1647, 1706, 2989, 3005, 3014, 3016, 3017, 3022, 3026, 3033, 3038, 3039, 3039, 3050, 3052, 3053, 3056, 3074, 3080, 3097, 3099, 3106, 3111, 3112, 3128, 3130, 3168, 3175, 3191, 3206, 3835
Zero-point energy: 12.390 eV
Entropy at 298.15 K (vibrations below 60 cm^-1 counted as 60): 682.2 J/(mol K)
Rotational constants (GHz): 0.801, 0.072, 0.068